**Arch cut from diamond, C15H24, heated, 1.5 ps at each temperature, calculated**

temperature (K)  bonds left from before heating  pieces  outcome
300              100%                            1       holds its shape
700              100%                            1       holds its shape
1100             100%                            1       holds its shape
1600             100%                            1       holds its shape
2200             100%                            1       holds its shape


**Cross cut from zinc sulfide, Zn10S10**

Root-mean-square spreads of the atoms along three axes (Å): as cut 2.9 × 2.8 × 1.8, relaxed 3.2 × 2.0 × 1.0

Energy released: 16.8 eV, ±2%


**Giraffe cut from potassium bromide, K32Br32, heated, 1.5 ps at each temperature**

| temperature (K) | bonds left from before heating | pieces | outcome |
| --- | --- | --- | --- |
| 300 | 99% | 1 | bends but holds |
| 700 | 95% | 1 | bends but holds |
| 1100 | 82% | 1 | rearranges |
| 1600 | 66% | 1 | loses its order |
| 2200 | 41% | 1 | loses its order |


**Horse cut from gold, Au62**

Root-mean-square spreads of the atoms along three axes (Å): as cut 7.2 × 3.3 × 2.0, relaxed 3.7 × 2.6 × 2.3

Energy released: 33.0 eV, error not measured